Calculated conformers (isolated molecules, atoms numbered as in the SMILES, hydrogens last, from a machine-learned potential, ±0.004 eV)

**CC#C[C@H]1O[C@@H]1S(C)(=O)=O**

conformer,shape,relative energy (eV)
1,O5-C6-S7-C8 61°,0.000
2,O5-C6-S7-C8 -162°,0.119

**COCN[C@H]1C[C@H]1C**

conformer,shape,relative energy (eV)
1,C1-O2-C3-N4 177°; O2-C3-N4-C5 -63°; C3-N4-C5-C6 -159°,0.000
2,C1-O2-C3-N4 -67°; O2-C3-N4-C5 -55°; C3-N4-C5-C6 -158°,0.001
3,C1-O2-C3-N4 70°; O2-C3-N4-C5 87°; C3-N4-C5-C6 -166°,0.058
4,C1-O2-C3-N4 -66°; O2-C3-N4-C5 -86°; C3-N4-C5-C6 82°,0.080

**COCN[C@H]1C[C@@H]1C**

conformer,shape,relative energy (eV)
1,C1-O2-C3-N4 -178°; O2-C3-N4-C5 63°; C3-N4-C5-C6 84°,0.000
2,C1-O2-C3-N4 67°; O2-C3-N4-C5 56°; C3-N4-C5-C6 84°,0.006
3,C1-O2-C3-N4 69°; O2-C3-N4-C5 -170°; C3-N4-C5-C6 85°,0.080
4,C1-O2-C3-N4 -65°; O2-C3-N4-C5 -84°; C3-N4-C5-C6 86°,0.083
5,C1-O2-C3-N4 -179°; O2-C3-N4-C5 66°; C3-N4-C5-C6 -149°,0.104